Enthalpies of homolysis (computed, isolated molecules, 298.15 K, from a machine-learned potential, ±0.5 kcal/mol)

**CC=Cc1cccc(CN)c1**

bond: radicals formed; enthalpy of homolysis (kcal/mol)
C-N: [CH2]c1cccc(C=CC)c1 + [NH2]; 73.0
C-H: CC=Cc1cccc([CH]N)c1 + [H]; 80.1
C-H: [CH2]C=Cc1cccc(CN)c1 + [H]; 82.7
C-C: CC=Cc1c[c]ccc1 + [CH2]N; 95.0
N-H: CC=Cc1cccc(C[NH])c1 + [H]; 100.4
C-C: [CH3] + [CH]=Cc1cccc(CN)c1; 102.4
C-H: CC=[C]c1cccc(CN)c1 + [H]; 104.1
C-H: C[C]=Cc1cccc(CN)c1 + [H]; 107.7
C-H: CC=Cc1[c]c(CN)ccc1 + [H]; 111.7
C-H: CC=Cc1[c]ccc(CN)c1 + [H]; 112.2
C-H: CC=Cc1c[c]cc(CN)c1 + [H]; 112.3
C-H: CC=Cc1cc[c]c(CN)c1 + [H]; 112.8
C-C: [CH]=CC + NCc1c[c]ccc1; 116.4

**CC=Cc1cccc(F)c1**

C-H: [CH2]C=Cc1cccc(F)c1 + [H]; 82.9
C-C: [CH3] + [CH]=Cc1cccc(F)c1; 101.9
C-H: CC=[C]c1cccc(F)c1 + [H]; 104.4
C-H: C[C]=Cc1cccc(F)c1 + [H]; 107.8
C-H: CC=Cc1c[c]cc(F)c1 + [H]; 113.0
C-H: CC=Cc1[c]ccc(F)c1 + [H]; 113.8
C-H: CC=Cc1[c]c(F)ccc1 + [H]; 114.6
C-H: CC=Cc1cc[c]c(F)c1 + [H]; 115.5
C-C: [CH]=CC + Fc1c[c]ccc1; 116.9
C-F: CC=Cc1c[c]ccc1 + [F]; 126.6

**CC=Cc1cccc(N(C)C)c1**

C-N: CC=Cc1cccc([N]C)c1 + [CH3]; 69.5
C-H: [CH2]C=Cc1cccc(N(C)C)c1 + [H]; 82.9
C-H: [CH2]N(C)c1cccc(C=CC)c1 + [H]; 90.0
C-N: CC=Cc1c[c]ccc1 + C[N]C; 94.2
C-C: [CH3] + [CH]=Cc1cccc(N(C)C)c1; 101.3
C-H: CC=[C]c1cccc(N(C)C)c1 + [H]; 104.5
C-H: C[C]=Cc1cccc(N(C)C)c1 + [H]; 107.6
C-H: CC=Cc1[c]c(N(C)C)ccc1 + [H]; 110.6
C-H: CC=Cc1cc[c]c(N(C)C)c1 + [H]; 111.4
C-H: CC=Cc1c[c]cc(N(C)C)c1 + [H]; 112.0
C-H: CC=Cc1[c]ccc(N(C)C)c1 + [H]; 113.0
C-C: [CH]=CC + CN(C)c1c[c]ccc1; 116.0

**CC=Cc1cccc(NC(C)=O)c1**

C-H: [CH2]C=Cc1cccc(NC(C)=O)c1 + [H]; 82.8
C-N: CC=Cc1cccc([NH])c1 + C[C]=O; 83.1
C-C: CC=Cc1cccc(N[C]=O)c1 + [CH3]; 87.7
N-H: CC=Cc1cccc([N]C(C)=O)c1 + [H]; 96.2
C-H: [CH2]C(=O)Nc1cccc(C=CC)c1 + [H]; 97.8
C-C: [CH3] + [CH]=Cc1cccc(NC(C)=O)c1; 101.7
C-H: CC=[C]c1cccc(NC(C)=O)c1 + [H]; 104.7
C-H: C[C]=Cc1cccc(NC(C)=O)c1 + [H]; 108.0
C-N: CC=Cc1c[c]ccc1 + CC([NH])=O; 109.8
C-H: CC=Cc1[c]c(NC(C)=O)ccc1 + [H]; 112.2
C-H: CC=Cc1c[c]cc(NC(C)=O)c1 + [H]; 112.8
C-H: CC=Cc1[c]ccc(NC(C)=O)c1 + [H]; 113.0
C-H: CC=Cc1cc[c]c(NC(C)=O)c1 + [H]; 113.2
C-C: [CH]=CC + CC(=O)Nc1c[c]ccc1; 116.8